## Isomers, calculated (isolated molecules, 298.15 K)

### C14H14BrN3O2 (±0.04 eV)

isomer,ΔH relative to the lowest isomer listed (eV)
O=Cc1cncc([C@@H](CBr)c2cnnc(CCO)c2)c1,1.681
O=C(Nc1ccc(Br)cc1)c1cccnc1CNCO,0.000

### C8H12N2O2S2 (±0.01 eV)

isomer,ΔH relative to the lowest isomer listed (eV)
C[S@@](=O)[C@@H](N)C(=O)NCc1cccs1,0.122
C[S@@](=O)[C@H](N)C(=O)NCc1cccs1,0.000

### C8H12O2S (±0.009 eV)

isomer,ΔH relative to the lowest isomer listed (eV)
COC(=O)/C(=C\SC)C1CC1,0.025
COC(=O)/C(=C/SC)C1CC1,0.000

### C19H22N2O2S (±0.015 eV)

isomer,ΔH relative to the lowest isomer listed (eV)
c1cc(SC[C@@H]2CO[C@H]3O[C@@H]4CCCC[C@@H]4[C@H]23)c2ccnnc2c1,0.713
c1cc(SC[C@@H]2CO[C@H]3O[C@@H]4CCCC[C@H]4[C@H]23)c2ccnnc2c1,0.707
c1cc(SC[C@@H]2CO[C@@H]3O[C@H]4CCCC[C@@H]4[C@@H]23)c2ccnnc2c1,0.671
c1cc(SC[C@@H]2CO[C@@H]3O[C@H]4CCCC[C@@H]4[C@H]23)c2ccnnc2c1,0.000

### C5H5N3O (±0.008 eV)

isomer,ΔH relative to the lowest isomer listed (eV)
N#CCC/C(C#N)=N\O,0.013
N#CCC/C(C#N)=N/O,0.000

### C14H22N2OS (±0.03 eV)

isomer,ΔH relative to the lowest isomer listed (eV)
C#CN1CO[C@@H]2CCS[C@@]23C[C@@H](N)CC[C@]3(C)C1,2.275
C#C[C@@H]1N[C@@H]2[C@H]3NCCC[C@@H]3CS[C@@H]2[C@H]1OCC,2.108
C=C[C@@]12C[C@@H]3C[C@@H](C(C)=O)N[C@@H]3S[C@@H]1CCCN2,0.604
CN(C)[C@@H]1CCCC[C@@H](NC(=O)c2cccs2)C1,0.124
c1nsnc1COC[C@@H]1CCC[C@@H]2CCCC[C@H]21,0.000

### C6H12 (±0.013 eV)

isomer,ΔH relative to the lowest isomer listed (eV)
C=C[C@@H](C)CC,0.108
C/C=C(\C)CC,0.010
C=C(C)C(C)C,0.000

### C6H12N2O2 (±0.009 eV)

isomer,ΔH relative to the lowest isomer listed (eV)
COC(=O)[C@@H]1NC[C@@H](C)N1,0.003
COC(=O)[C@@H]1NC[C@H](C)N1,0.000